# Conformers (computed, gas phase, atoms numbered as in the SMILES, hydrogens last, from a machine-learned potential, ±0.1 kcal/mol)

## CS(=O)(=O)CCOC1(/C=C\n2ccnn2)CC1

| conformer | shape | relative energy (kcal/mol) |
| --- | --- | --- |
| 1 | C1-S2-C5-C6 -83°; S2-C5-C6-O7 67°; C5-C6-O7-C8 -175°; C6-O7-C8-C9 67°; O7-C8-C9-C10 53° | 0.00 |
| 2 | C1-S2-C5-C6 85°; S2-C5-C6-O7 -67°; C5-C6-O7-C8 164°; C6-O7-C8-C9 66°; O7-C8-C9-C10 48° | 0.12 |
| 3 | C1-S2-C5-C6 -69°; S2-C5-C6-O7 84°; C5-C6-O7-C8 -175°; C6-O7-C8-C9 73°; O7-C8-C9-C10 76° | 0.88 |
| 4 | C1-S2-C5-C6 -82°; S2-C5-C6-O7 66°; C5-C6-O7-C8 -170°; C6-O7-C8-C9 70°; O7-C8-C9-C10 -119° | 1.59 |
| 5 | C1-S2-C5-C6 -177°; S2-C5-C6-O7 -180°; C5-C6-O7-C8 -178°; C6-O7-C8-C9 66°; O7-C8-C9-C10 75° | 2.20 |

## CS(=O)(=O)CCOc1nnnc2cnccc12

| conformer | shape | relative energy (kcal/mol) |
| --- | --- | --- |
| 1 | C1-S2-C5-C6 167°; S2-C5-C6-O7 51°; C5-C6-O7-C8 69°; C6-O7-C8-N9 8° | 0.00 |
| 2 | C1-S2-C5-C6 -78°; S2-C5-C6-O7 166°; C5-C6-O7-C8 -79°; C6-O7-C8-N9 1° | 0.06 |
| 3 | C1-S2-C5-C6 -77°; S2-C5-C6-O7 73°; C5-C6-O7-C8 179°; C6-O7-C8-N9 -1° | 0.70 |

## CS(=O)(=O)CCc1ccn[nH]1

| conformer | shape | relative energy (kcal/mol) |
| --- | --- | --- |
| 1 | C1-S2-C5-C6 88°; S2-C5-C6-C7 -61°; C5-C6-C7-C8 -87°; hydrogen bond N11-H···O4 2.29 Å | 0.00 |
| 2 | C1-S2-C5-C6 -176°; S2-C5-C6-C7 94°; C5-C6-C7-C8 120°; hydrogen bond N11-H···O4 2.01 Å | 1.04 |
| 3 | C1-S2-C5-C6 179°; S2-C5-C6-C7 177°; C5-C6-C7-C8 77° | 3.35 |

## CS(=O)(=O)CCc1nc(Br)no1

| conformer | shape | relative energy (kcal/mol) |
| --- | --- | --- |
| 1 | C1-S2-C5-C6 -179°; S2-C5-C6-C7 180°; C5-C6-C7-N8 0° | 0.00 |
| 2 | C1-S2-C5-C6 77°; S2-C5-C6-C7 -86°; C5-C6-C7-N8 -13° | 0.35 |
| 3 | C1-S2-C5-C6 -167°; S2-C5-C6-C7 79°; C5-C6-C7-N8 40° | 0.81 |

## CS(=O)(=O)CCc1snc(CC(=O)O)c1S(N)(=O)=O

| conformer | shape | relative energy (kcal/mol) |
| --- | --- | --- |
| 1 | C1-S2-C5-C6 -173°; S2-C5-C6-C7 -173°; C5-C6-C7-S8 97°; N9-C10-C11-C12 117°; C10-C11-C12-O13 -1°; hydrogen bond N17-H···O13 2.04 Å | 0.00 |
| 2 | C1-S2-C5-C6 75°; S2-C5-C6-C7 -175°; C5-C6-C7-S8 95°; N9-C10-C11-C12 115°; C10-C11-C12-O13 3°; hydrogen bond N17-H···O13 2.02 Å | 1.70 |
| 3 | C1-S2-C5-C6 -177°; S2-C5-C6-C7 -179°; C5-C6-C7-S8 -91°; N9-C10-C11-C12 119°; C10-C11-C12-O13 0°; hydrogen bond N17-H···O13 2.12 Å | 1.91 |
| 4 | C1-S2-C5-C6 -76°; S2-C5-C6-C7 -94°; C5-C6-C7-S8 95°; N9-C10-C11-C12 116°; C10-C11-C12-O13 3°; hydrogen bond N17-H···O13 2.00 Å | 1.96 |
| 5 | C1-S2-C5-C6 -85°; S2-C5-C6-C7 63°; C5-C6-C7-S8 -110°; N9-C10-C11-C12 124°; C10-C11-C12-O13 123°; hydrogen bond N17-H···O13 2.13 Å | 2.45 |

## CS(=O)(=O)CN(c1nnno1)[C@@](Cl)(C#N)C(=O)c1ncon1

| conformer | shape | relative energy (kcal/mol) |
| --- | --- | --- |
| 1 | C1-S2-C5-N6 -56°; S2-C5-N6-C7 98°; C5-N6-C7-N8 180°; C5-N6-C12-Cl13 -20°; N6-C12-C16-O17 -144° | 0.00 |
| 2 | C1-S2-C5-N6 -118°; S2-C5-N6-C7 68°; C5-N6-C7-N8 10°; C5-N6-C12-Cl13 -113°; N6-C12-C16-O17 127° | 0.31 |
| 3 | C1-S2-C5-N6 -63°; S2-C5-N6-C7 100°; C5-N6-C7-N8 -2°; C5-N6-C12-Cl13 -13°; N6-C12-C16-O17 -139° | 0.79 |
| 4 | C1-S2-C5-N6 -68°; S2-C5-N6-C7 95°; C5-N6-C7-N8 3°; C5-N6-C12-Cl13 -11°; N6-C12-C16-O17 19° | 1.17 |
| 5 | C1-S2-C5-N6 -72°; S2-C5-N6-C7 95°; C5-N6-C7-N8 2°; C5-N6-C12-Cl13 -9°; N6-C12-C16-O17 18° | 1.20 |